Geometry (computed, gas phase, Å, at the energy minimum)

**C#Cc1ccc2cc(C3CC3)oc2c1, C13H10O**

24
C#Cc1ccc2cc(C3CC3)oc2c1
C 2.2819 2.7593 4.2936
C 1.7146 2.3549 3.3073
C 1.0417 1.8788 2.1383
C 0.1354 2.7229 1.4638
C -0.5369 2.3020 0.3298
C -0.3005 1.0091 -0.1451
C -0.7615 0.2166 -1.2535
C -0.1295 -0.9789 -1.1577
C -0.1856 -2.2055 -1.9552
C -1.3333 -2.4127 -2.8985
C -1.2492 -3.2343 -1.6468
O 0.7106 -1.0197 -0.0690
C 0.6047 0.1942 0.5406
C 1.2900 0.5850 1.6743
H 2.7805 3.1155 5.1602
H -0.0257 3.7176 1.8527
H -1.2264 2.9638 -0.1746
H -1.4545 0.5024 -2.0250
H 0.7774 -2.5937 -2.2559
H -2.0897 -1.6441 -2.9382
H -1.1189 -2.8913 -3.8407
H -1.9345 -2.9981 -0.8477
H -0.9736 -4.2736 -1.7322
H 1.9830 -0.0702 2.1795

Rotational constants (GHz): 2.492, 0.338, 0.305

**C#Cc1ccc2cc(C=C)oc2c1, C12H8O**

21
C#Cc1ccc2cc(C=C)oc2c1
C -1.8554 4.2132 1.8128
C -1.5454 3.2165 1.2059
C -1.1801 2.0374 0.4835
C -1.8275 1.7384 -0.7338
C -1.5055 0.6090 -1.4645
C -0.5134 -0.2441 -0.9714
C 0.0962 -1.4703 -1.3994
C 1.0175 -1.7926 -0.4515
C 1.9240 -2.9120 -0.3570
C 2.7883 -3.1000 0.6462
O 1.0462 -0.8627 0.5583
C 0.1131 0.0763 0.2375
C -0.1869 1.1955 0.9888
H -2.1310 5.0876 2.3475
H -2.5897 2.4163 -1.0888
H -2.0118 0.3954 -2.3948
H -0.1137 -2.0413 -2.2869
H 1.8648 -3.6184 -1.1742
H 2.8535 -2.3993 1.4655
H 3.4412 -3.9589 0.6576
H 0.3154 1.4140 1.9186

Rotational constants (GHz): 2.404, 0.443, 0.374

**C#Cc1ccc2cc(C=O)oc2c1, C11H6O2**

19
C#Cc1ccc2cc(C=O)oc2c1
C -0.5186 -4.4562 0.9523
C -0.2647 -3.2900 0.7721
C 0.0379 -1.9090 0.5572
C 1.2329 -1.3684 1.0868
C 1.5672 -0.0421 0.9045
C 0.6901 0.7714 0.1749
C 0.6670 2.1460 -0.2245
C -0.4855 2.3092 -0.9257
C -1.0692 3.4778 -1.5815
O -0.5332 4.5633 -1.5880
O -1.2096 1.1448 -1.0090
C -0.4859 0.2117 -0.3371
C -0.8458 -1.1143 -0.1700
H -0.7443 -5.4814 1.1095
H 1.8873 -2.0224 1.6439
H 2.4831 0.3568 1.3152
H 1.3900 2.9181 -0.0294
H -2.0391 3.3010 -2.0718
H -1.7596 -1.5165 -0.5793

Rotational constants (GHz): 3.011, 0.408, 0.360

**C=Cc1cc2ccc(-c3ccccc3)cc2o1, C16H12O**

29
C=Cc1cc2ccc(-c3ccccc3)cc2o1
C 4.1841 2.3724 2.7434
C 3.0056 2.9952 2.6321
C 1.8602 2.4550 1.9399
C 0.6139 2.9646 1.7453
C -0.1095 1.9855 0.9844
C -1.3966 1.8726 0.4522
C -1.7201 0.7273 -0.2556
C -0.7961 -0.3191 -0.4500
C -1.1877 -1.5239 -1.2128
C -2.0000 -1.4205 -2.3455
C -2.3633 -2.5520 -3.0651
C -1.9202 -3.8081 -2.6658
C -1.1128 -3.9237 -1.5395
C -0.7512 -2.7919 -0.8195
C 0.4899 -0.2157 0.0809
C 0.7913 0.9362 0.7824
O 1.9932 1.2170 1.3600
H 4.3442 1.3988 2.3044
H 5.0019 2.8324 3.2763
H 2.8542 3.9708 3.0746
H 0.2664 3.9187 2.1016
H -2.1287 2.6548 0.5945
H -2.7190 0.6158 -0.6535
H -2.3281 -0.4451 -2.6778
H -2.9850 -2.4510 -3.9435
H -2.2014 -4.6880 -3.2265
H -0.7706 -4.8967 -1.2159
H -0.1429 -2.8922 0.0693
H 1.2287 -0.9892 -0.0705

Rotational constants (GHz): 1.475, 0.216, 0.192

**C=Cc1cc2ccc(Br)cc2o1, C10H7BrO**

19
C=Cc1cc2ccc(Br)cc2o1
C -0.0521 3.6504 -0.9873
C -0.8491 2.5996 -1.2101
C -0.6012 1.2694 -0.7068
C -1.3079 0.1160 -0.8447
C -0.5810 -0.8932 -0.1268
C -0.7448 -2.2573 0.1278
C 0.2088 -2.9107 0.8927
C 1.3113 -2.2092 1.3953
Br 2.5845 -3.1477 2.4287
C 1.5089 -0.8563 1.1647
C 0.5366 -0.2372 0.3980
O 0.5309 1.0774 0.0496
H 0.8479 3.5536 -0.3983
H -0.2938 4.6204 -1.3929
H -1.7489 2.7048 -1.8015
H -2.2294 0.0084 -1.3898
H -1.5946 -2.7998 -0.2608
H 0.1119 -3.9642 1.1070
H 2.3621 -0.3243 1.5554

Rotational constants (GHz): 2.209, 0.293, 0.258

**C=Cc1cc2ccc(C(=O)OC)cc2o1, C12H10O3**

25
C=Cc1cc2ccc(C(=O)OC)cc2o1
C -3.9965 -2.6544 0.5896
C -3.5380 -2.3070 -0.6178
C -2.3488 -1.5189 -0.8403
C -1.7623 -1.0994 -1.9947
C -0.6028 -0.3485 -1.6094
C 0.4127 0.3411 -2.2809
C 1.3908 0.9642 -1.5277
C 1.3751 0.9111 -0.1231
C 2.4668 1.6102 0.5996
O 3.3591 2.2210 0.0634
O 2.3586 1.4909 1.9338
C 3.3952 2.1496 2.6673
C 0.3736 0.2301 0.5660
C -0.5905 -0.3815 -0.2107
O -1.6524 -1.0935 0.2618
H -4.8936 -3.2457 0.6883
H -3.4825 -2.3537 1.4905
H -4.0587 -2.6132 -1.5151
H -2.1195 -1.3054 -2.9885
H 0.4345 0.3870 -3.3602
H 2.1934 1.5089 -2.0025
H 4.3654 1.7381 2.4019
H 3.3912 3.2151 2.4534
H 3.1730 1.9665 3.7121
H 0.3564 0.1872 1.6434

Rotational constants (GHz): 1.565, 0.300, 0.252